Effects of one substituent (calculated, isolated molecules, 298.15 K, ±0.03 eV)

Bond dissociation enthalpy

substituent: molecule, product, bond dissociation enthalpy (eV)
methyl: CCC(=O)Nc1cccc(F)c1, CCC([NH])=O + Fc1c[c]ccc1, 4.765
isopropyl: CC(C)CC(=O)Nc1cccc(F)c1, CC(C)CC([NH])=O + Fc1c[c]ccc1, 4.792
hydroxy: O=C(CO)Nc1cccc(F)c1, [NH]C(=O)CO + Fc1c[c]ccc1, 4.818
hydroxymethyl: O=C(CCO)Nc1cccc(F)c1, [NH]C(=O)CCO + Fc1c[c]ccc1, 4.820
cyclopropyl: O=C(CC1CC1)Nc1cccc(F)c1, [NH]C(=O)CC1CC1 + Fc1c[c]ccc1, 4.829
trifluoromethyl: O=C(CC(F)(F)F)Nc1cccc(F)c1, [NH]C(=O)CC(F)(F)F + Fc1c[c]ccc1, 4.836
benzyl: O=C(CCc1ccccc1)Nc1cccc(F)c1, [NH]C(=O)CCc1ccccc1 + Fc1c[c]ccc1, 4.839
acetoxy: CC(=O)OCC(=O)Nc1cccc(F)c1, CC(=O)OCC([NH])=O + Fc1c[c]ccc1, 4.846
phenyl: O=C(Cc1ccccc1)Nc1cccc(F)c1, [NH]C(=O)Cc1ccccc1 + Fc1c[c]ccc1, 4.853
mercapto: O=C(CS)Nc1cccc(F)c1, [NH]C(=O)CS + Fc1c[c]ccc1, 4.866
methylthio: CSCC(=O)Nc1cccc(F)c1, CSCC([NH])=O + Fc1c[c]ccc1, 4.870
bromo: O=C(CBr)Nc1cccc(F)c1, [NH]C(=O)CBr + Fc1c[c]ccc1, 4.878
aminomethyl: NCCC(=O)Nc1cccc(F)c1, [NH]C(=O)CCN + Fc1c[c]ccc1, 4.879
formyl: O=CCC(=O)Nc1cccc(F)c1, [NH]C(=O)CC=O + Fc1c[c]ccc1, 4.894
carboxy: O=C(O)CC(=O)Nc1cccc(F)c1, [NH]C(=O)CC(=O)O + Fc1c[c]ccc1, 4.907
ethynyl: C#CCC(=O)Nc1cccc(F)c1, C#CCC([NH])=O + Fc1c[c]ccc1, 4.909
carbamoyl: NC(=O)CC(=O)Nc1cccc(F)c1, [NH]C(=O)CC(N)=O + Fc1c[c]ccc1, 4.910
cyano: N#CCC(=O)Nc1cccc(F)c1, N#CCC([NH])=O + Fc1c[c]ccc1, 4.911
chloro: O=C(CCl)Nc1cccc(F)c1, [NH]C(=O)CCl + Fc1c[c]ccc1, 4.911
acetamido: CC(=O)NCC(=O)Nc1cccc(F)c1, CC(=O)NCC([NH])=O + Fc1c[c]ccc1, 4.912

methylsulfonyl: CS(=O)(=O)CCCCCS, CS(=O)(=O)C[CH]CCCS + [H], 4.161
bromo: SCCCCCBr, SCCC[CH]CBr + [H], 4.168
chloro: SCCCCCCl, SCCC[CH]CCl + [H], 4.205
mercapto: SCCCCCS, SC[CH]CCCS + [H], 4.215
methylthio: CSCCCCCS, CSC[CH]CCCS + [H], 4.220
isopropyl: CC(C)CCCCCS, CC(C)C[CH]CCCS + [H], 4.246
hydroxymethyl: OCCCCCCS, OCC[CH]CCCS + [H], 4.247
tert-butyl: CC(C)(C)CCCCCS, CC(C)(C)C[CH]CCCS + [H], 4.268
H: CCCCCS, C[CH]CCCS + [H], 4.276
formyl: O=CCCCCCS, O=CC[CH]CCCS + [H], 4.285
acetamido: CC(=O)NCCCCCS, CC(=O)NC[CH]CCCS + [H], 4.286
phenyl: SCCCCCc1ccccc1, SCCC[CH]Cc1ccccc1 + [H], 4.288
carbamoyl: NC(=O)CCCCCS, NC(=O)C[CH]CCCS + [H], 4.295
aminomethyl: NCCCCCCS, NCC[CH]CCCS + [H], 4.296
acetyl: CC(=O)CCCCCS, CC(=O)C[CH]CCCS + [H], 4.296
cyclopropyl: SCCCCCC1CC1, SCCC[CH]CC1CC1 + [H], 4.297
vinyl: C=CCCCCCS, C=CC[CH]CCCS + [H], 4.307
acetoxy: CC(=O)OCCCCCS, CC(=O)OC[CH]CCCS + [H], 4.309
trifluoromethyl: FC(F)(F)CCCCCS, FC(F)(F)C[CH]CCCS + [H], 4.329
cyano: N#CCCCCCS, N#CC[CH]CCCS + [H], 4.354

Deprotonation enthalpy

substituent: molecule, product, deprotonation enthalpy (eV)
nitro: CC(=O)c1cccc(C(=O)OC[N+](=O)[O-])c1, CC(=O)c1cccc(C(=O)O[CH-][N+](=O)[O-])c1, 15.010
formyl: CC(=O)c1cccc(C(=O)OCC=O)c1, CC(=O)c1cccc(C(=O)O[CH-]C=O)c1, 15.111
acetyl: CC(=O)COC(=O)c1cccc(C(C)=O)c1, CC(=O)[CH-]OC(=O)c1cccc(C(C)=O)c1, 15.254
carboxy: CC(=O)c1cccc(C(=O)OCC(=O)O)c1, CC(=O)c1cccc(C(=O)O[CH-]C(=O)O)c1, 15.412
methylsulfonyl: CC(=O)c1cccc(C(=O)OCS(C)(=O)=O)c1, CC(=O)c1cccc(C(=O)O[CH-]S(C)(=O)=O)c1, 15.424
cyano: CC(=O)c1cccc(C(=O)OCC#N)c1, CC(=O)c1cccc(C(=O)O[CH-]C#N)c1, 15.469
methoxycarbonyl: COC(=O)COC(=O)c1cccc(C(C)=O)c1, COC(=O)[CH-]OC(=O)c1cccc(C(C)=O)c1, 15.547
carbamoyl: CC(=O)c1cccc(C(=O)OCC(N)=O)c1, CC(=O)c1cccc(C(=O)O[CH-]C(N)=O)c1, 15.817